## Calculated tautomers (isolated molecules, 298.15 K, machine-learned potential, ±0.014 eV)

tautomer A: tautomer B; ΔH (A to B) (eV); ΔG (A to B) (eV)
- NCCSCC=O: NCCSC=CO; 0.155; 0.168